Relaxed molecules: computed positions (Å); atoms in no particular order

atom,x (Å),y (Å),z (Å)
N1,-1.955,3.116,-0.079
H2,-1.998,-0.298,-0.374
H3,0.752,-1.070,2.011
C4,1.298,-0.624,-0.058
C5,0.724,-0.242,1.305
O6,-0.661,0.086,1.087
H7,0.159,-0.880,-1.927
H8,1.224,0.617,1.747
N9,-0.748,1.290,-0.977
H10,-0.286,-1.999,-0.621
C11,-0.953,-0.004,-0.280
H12,1.793,0.229,-0.518
H13,2.010,-1.443,0.010
N14,-1.404,2.208,-0.473
C15,0.045,-0.987,-0.852

Bonds of each atom but hydrogen, with their lengths:
N1: N14 1.133
C4: C5 1.527, H12 1.088, H13 1.087, C15 1.527
C5: H3 1.088, C4 1.527, O6 1.440, H8 1.088
O6: C5 1.440, C11 1.401
N9: C11 1.484, N14 1.236
C11: H2 1.090, O6 1.401, N9 1.484, C15 1.513
N14: N1 1.133, N9 1.236
C15: C4 1.527, H7 1.086, H10 1.090, C11 1.513

Double bonds: N1=N14, N9=N14

SMILES: [N-]=[N+]=N[C@H]1CCCO1

Atoms in the order of the SMILES: N1, N14, N9, C11, C15, C4, C5, O6

---

atom,x (Å),y (Å),z (Å)
C1,0.369,-1.255,2.122
C2,0.351,0.704,-2.381
C3,-1.704,0.415,2.961
H4,0.217,-2.094,-1.825
H5,-0.153,1.720,3.676
C6,1.498,-2.112,1.626
C7,-0.380,0.787,3.178
N8,0.532,-2.235,-0.868
C9,-0.390,1.160,-3.470
H10,-2.524,3.231,-1.840
C11,-1.420,2.066,-3.273
H12,-1.172,-2.537,1.380
H13,0.599,0.798,-0.230
H14,-1.207,2.399,0.088
H15,-2.507,1.062,3.285
H16,2.270,-2.230,2.382
O17,1.343,-0.195,-2.682
C18,-0.956,-1.617,1.905
H19,-3.017,-1.076,2.151
C20,2.204,-0.559,-1.629
H21,2.571,0.318,-1.093
O22,2.172,-1.455,0.534
C23,-1.720,2.525,-1.991
C24,1.539,-1.502,-0.652
H25,-1.989,2.417,-4.122
C26,-0.980,2.063,-0.914
C27,-1.990,-0.788,2.328
H28,-0.139,0.797,-4.457
H29,1.141,-3.086,1.299
C30,0.059,1.151,-1.096
C31,0.651,-0.048,2.763
H32,3.052,-1.060,-2.093
H33,1.682,0.241,2.928

Bonds of each atom but hydrogen, with their lengths:
C1: C6 1.502, C18 1.391, C31 1.395
C2: C9 1.394, O17 1.372, C30 1.392
C3: C7 1.392, H15 1.081, C27 1.389
C6: C1 1.502, H16 1.087, O22 1.442, H29 1.088
C7: C3 1.392, H5 1.082, C31 1.390
N8: H4 1.017, C24 1.264
C9: C2 1.394, C11 1.386, H28 1.081
C11: C9 1.386, C23 1.394, H25 1.081
O17: C2 1.372, C20 1.408
C18: C1 1.391, H12 1.081, C27 1.391
C20: O17 1.408, H21 1.091, C24 1.512, H32 1.089
O22: C6 1.442, C24 1.345
C23: H10 1.081, C11 1.394, C26 1.386
C24: N8 1.264, C20 1.512, O22 1.345
C26: H14 1.081, C23 1.386, C30 1.394
C27: C3 1.389, C18 1.391, H19 1.081
C30: C2 1.392, H13 1.080, C26 1.394
C31: C1 1.395, C7 1.390, H33 1.083

Double bond: N8=C24
Aromatic bonds: C1:C18, C1:C31, C2:C9, C2:C30, C3:C7, C3:C27, C7:C31, C9:C11, C11:C23, C18:C27, C23:C26, C26:C30

SMILES: N=C(COc1ccccc1)OCc1ccccc1

Atoms in the order of the SMILES: N8, C24, C20, O17, C2, C9, C11, C23, C26, C30, O22, C6, C1, C31, C7, C3, C27, C18

---

atom,x (Å),y (Å),z (Å)
C1,2.154,-2.693,-1.119
H2,-3.207,-0.063,3.256
H3,-2.159,3.011,-1.303
H4,-0.198,2.427,0.093
C5,-1.007,0.526,0.832
C6,2.820,-0.377,-1.377
C7,-0.848,1.247,-1.651
H8,-0.460,-1.351,1.594
H9,2.324,-3.733,-1.348
C10,-2.307,-0.317,2.701
C11,2.992,-1.726,-1.652
C12,-2.020,1.969,-1.055
H13,3.510,0.343,-1.790
C14,1.110,-2.286,-0.305
H15,0.447,-3.030,0.115
H16,1.654,1.055,-0.321
O17,4.812,-1.264,-2.987
H18,-1.574,2.316,2.975
N19,-2.086,0.700,1.697
H20,-3.302,2.094,2.647
C21,1.770,0.010,-0.560
H22,-1.472,-0.400,3.409
H23,-2.458,-1.286,2.229
N24,4.100,-2.139,-2.515
H25,-0.187,1.795,-2.305
C26,-2.308,2.043,2.206
H27,-2.928,1.406,-0.899
H28,-2.254,2.768,1.400
C29,-0.231,-0.587,0.866
O30,4.247,-3.337,-2.718
H31,-0.974,0.205,-1.901
C32,-0.842,1.603,-0.191
C33,0.880,-0.931,-0.022

Bonds of each atom but hydrogen, with their lengths:
C1: H9 1.078, C11 1.386, C14 1.385
C5: N19 1.394, C29 1.357, C32 1.495
C6: C11 1.387, H13 1.079, C21 1.386
C7: C12 1.500, H25 1.079, H31 1.079, C32 1.503
C10: H2 1.087, N19 1.446, H22 1.098, H23 1.088
C11: C1 1.386, C6 1.387, N24 1.464
C12: H3 1.080, C7 1.500, H27 1.080, C32 1.506
C14: C1 1.385, H15 1.081, C33 1.403
O17: N24 1.223
N19: C5 1.394, C10 1.446, C26 1.453
C21: C6 1.386, H16 1.078, C33 1.403
N24: C11 1.464, O17 1.223, O30 1.224
C26: H18 1.098, N19 1.453, H20 1.089, H28 1.085
C29: C5 1.357, H8 1.080, C33 1.463
O30: N24 1.224
C32: H4 1.084, C5 1.495, C7 1.503, C12 1.506
C33: C14 1.403, C21 1.403, C29 1.463

Double bonds: C5=C29, N24=O30
Aromatic bonds: C1:C11, C1:C14, C6:C11, C6:C21, C14:C33, C21:C33

SMILES: CN(C)/C(=C/c1ccc([N+](=O)[O-])cc1)C1CC1

Atoms in the order of the SMILES: C10, N19, C26, C5, C29, C33, C21, C6, C11, N24, O30, O17, C1, C14, C32, C7, C12

---

atom,x (Å),y (Å),z (Å)
C1,-1.492,-0.444,0.111
H2,0.359,-3.521,1.201
H3,-2.202,0.911,-1.290
H4,0.571,2.244,-4.312
C5,-1.335,0.381,-0.932
H6,2.508,3.772,-4.516
C7,2.559,3.794,-3.434
H8,0.118,-4.667,3.398
C9,-0.986,-3.055,4.291
C10,-0.304,-3.683,3.252
H11,3.467,4.201,-3.008
C12,-1.519,-1.788,4.097
C13,-1.380,-1.141,2.871
C14,-0.712,-1.792,1.842
C15,0.931,1.825,-3.376
O16,1.350,4.194,-2.787
H17,-1.764,-0.142,2.731
C18,1.773,2.834,-2.663
H19,-1.093,-3.548,5.247
H20,2.113,2.558,-1.673
O21,1.009,0.132,-1.361
O22,-0.504,-1.206,0.611
H23,-2.036,-1.286,4.902
H24,1.502,0.917,-3.556
O25,-0.249,1.505,-2.630
H26,-2.460,-0.561,0.583
C27,-0.164,-3.055,2.023
C28,-0.063,0.621,-1.622

Bonds of each atom but hydrogen, with their lengths:
C1: C5 1.339, O22 1.344, H26 1.083
C5: C1 1.339, H3 1.077, C28 1.467
C7: H6 1.083, H11 1.082, O16 1.428, C18 1.461
C9: C10 1.392, C12 1.388, H19 1.081
C10: H8 1.081, C9 1.392, C27 1.387
C12: C9 1.388, C13 1.393, H23 1.080
C13: C12 1.393, C14 1.389, H17 1.079
C14: C13 1.389, O22 1.379, C27 1.389
C15: H4 1.087, C18 1.495, H24 1.088, O25 1.432
O16: C7 1.428, C18 1.430
C18: C7 1.461, C15 1.495, O16 1.430, H20 1.083
O21: C28 1.207
O22: C1 1.344, C14 1.379
O25: C15 1.432, C28 1.354
C27: H2 1.080, C10 1.387, C14 1.389
C28: C5 1.467, O21 1.207, O25 1.354

Double bonds: C1=C5, O21=C28
Aromatic bonds: C9:C10, C9:C12, C10:C27, C12:C13, C13:C14, C14:C27

SMILES: O=C(/C=C\Oc1ccccc1)OC[C@H]1CO1

Atoms in the order of the SMILES: O21, C28, C5, C1, O22, C14, C27, C10, C9, C12, C13, O25, C15, C18, C7, O16

---

atom,x (Å),y (Å),z (Å)
C1,0.389,0.073,1.128
C2,0.271,0.736,-0.206
O3,-0.350,0.403,-2.455
H4,1.254,1.006,-0.593
S5,1.434,-1.316,1.404
C6,-0.401,-0.152,-1.229
H7,-0.306,1.661,-0.145
O8,-0.897,0.801,3.118
C9,-0.310,0.456,2.180
O10,-0.919,-1.214,-1.010
H11,-0.799,-0.208,-3.052
H12,0.635,-2.246,0.857

Bonds of each atom but hydrogen, with their lengths:
C1: C2 1.494, S5 1.760, C9 1.320
C2: C1 1.494, H4 1.090, C6 1.512, H7 1.092
O3: C6 1.347, H11 0.965
S5: C1 1.760, H12 1.343
C6: C2 1.512, O3 1.347, O10 1.202
O8: C9 1.159
C9: C1 1.320, O8 1.159
O10: C6 1.202

Double bonds: C1=C9, C6=O10, O8=C9

SMILES: O=C=C(S)CC(=O)O

Atoms in the order of the SMILES: O8, C9, C1, S5, C2, C6, O10, O3

---

atom,x (Å),y (Å),z (Å)
N1,-2.179,-0.190,-1.613
N2,-1.374,1.931,-1.222
O3,-2.361,-1.477,-1.142
H4,0.078,-2.166,0.005
C5,2.140,-1.650,0.313
H6,0.980,1.828,1.274
H7,3.375,1.191,1.263
C8,-1.151,0.200,0.630
H9,-1.727,-0.664,0.953
O10,-0.959,2.712,-0.373
C11,0.324,-0.125,0.649
C12,0.775,-1.393,0.292
N13,3.062,-0.746,0.654
H14,-2.815,-1.900,-1.876
C15,1.274,0.825,1.002
H16,2.512,-2.630,0.043
C17,-1.611,0.546,-0.747
H18,-1.362,1.038,1.289
O19,-1.597,2.201,-2.384
C20,2.618,0.467,0.991

Bonds of each atom but hydrogen, with their lengths:
N1: O3 1.383, C17 1.271
N2: O10 1.226, C17 1.483, O19 1.214
O3: N1 1.383, H14 0.961
C5: C12 1.389, N13 1.336, H16 1.082
C8: H9 1.087, C11 1.511, C17 1.492, H18 1.087
O10: N2 1.226
C11: C8 1.511, C12 1.392, C15 1.389
C12: H4 1.080, C5 1.389, C11 1.392
N13: C5 1.336, C20 1.335
C15: H6 1.080, C11 1.389, C20 1.391
C17: N1 1.271, N2 1.483, C8 1.492
O19: N2 1.214
C20: H7 1.082, N13 1.335, C15 1.391

Double bonds: N1=C17, N2=O10
Aromatic bonds: C5:C12, C5:N13, C11:C12, C11:C15, N13:C20, C15:C20

SMILES: O=[N+]([O-])/C(Cc1ccncc1)=N/O

Atoms in the order of the SMILES: O10, N2, O19, C17, C8, C11, C15, C20, N13, C5, C12, N1, O3

---

atom,x (Å),y (Å),z (Å)
H1,-0.261,3.028,2.797
H2,-0.699,-2.293,-3.146
O3,-0.680,-0.006,0.113
O4,1.010,0.469,2.005
H5,-0.612,1.418,-1.388
C6,-0.033,1.050,2.068
H7,-1.375,-1.853,-1.564
H8,2.381,-1.238,-0.636
H9,-1.523,1.925,3.342
H10,0.121,1.818,4.030
C11,1.491,-1.714,-1.043
C12,-0.925,-1.464,-2.476
O13,-1.030,0.959,1.138
P14,0.628,-0.539,-2.156
H15,0.910,1.175,-0.485
C16,-0.461,2.015,3.136
H17,-1.639,-0.814,-2.980
C18,0.033,0.680,-0.907
H19,1.805,-2.578,-1.628
H20,0.860,-2.041,-0.219

Bonds of each atom but hydrogen, with their lengths:
O3: O13 1.451, C18 1.421
O4: C6 1.196
C6: O4 1.196, O13 1.366, C16 1.502
C11: H8 1.088, P14 1.834, H19 1.090, H20 1.088
C12: H2 1.090, H7 1.089, P14 1.836, H17 1.089
O13: O3 1.451, C6 1.366
P14: C11 1.834, C12 1.836, C18 1.844
C16: H1 1.087, C6 1.502, H9 1.086, H10 1.085
C18: O3 1.421, H5 1.092, P14 1.844, H15 1.092

Double bond: O4=C6

SMILES: CC(=O)OOCP(C)C

Atoms in the order of the SMILES: C16, C6, O4, O13, O3, C18, P14, C11, C12

---

atom,x (Å),y (Å),z (Å)
C1,-0.800,2.770,-1.812
H2,0.993,1.962,-2.706
C3,-0.091,1.811,-2.744
N4,1.466,-3.130,2.984
H5,-0.424,3.788,-1.879
C6,-0.279,-1.730,0.041
C7,0.877,-2.211,2.111
H8,1.063,-4.052,2.942
C9,0.257,-2.642,0.935
H10,-1.864,2.775,-2.055
H11,1.533,-2.807,3.935
H12,-1.193,2.528,0.336
H13,0.479,1.122,1.687
C14,0.947,-0.842,2.360
C15,-0.812,0.624,-0.693
H16,-1.899,0.468,-0.714
C17,0.413,0.068,1.456
H18,1.424,-0.485,3.263
H19,-0.750,-2.087,-0.863
H20,0.479,2.274,-0.151
H21,0.194,-3.702,0.723
F22,-0.488,1.901,-4.055
C23,-0.204,-0.354,0.280
C24,-0.560,2.117,-0.447
O25,-0.366,-0.596,-2.776
C26,-0.398,0.433,-2.156

Bonds of each atom but hydrogen, with their lengths:
C1: C3 1.514, H5 1.087, H10 1.091, C24 1.532
C3: C1 1.514, H2 1.095, F22 1.373, C26 1.529
N4: C7 1.398, H8 1.007, H11 1.007
C6: C9 1.385, H19 1.080, C23 1.399
C7: N4 1.398, C9 1.398, C14 1.393
C9: C6 1.385, C7 1.398, H21 1.083
C14: C7 1.393, C17 1.389, H18 1.082
C15: H16 1.098, C23 1.508, C24 1.534, C26 1.532
C17: H13 1.081, C14 1.389, C23 1.393
F22: C3 1.373
C23: C6 1.399, C15 1.508, C17 1.393
C24: C1 1.532, H12 1.088, C15 1.534, H20 1.092
O25: C26 1.202
C26: C3 1.529, C15 1.532, O25 1.202

Double bond: O25=C26
Aromatic bonds: C6:C9, C6:C23, C7:C9, C7:C14, C14:C17, C17:C23

SMILES: Nc1ccc([C@H]2CC[C@H](F)C2=O)cc1

Atoms in the order of the SMILES: N4, C7, C9, C6, C23, C15, C24, C1, C3, F22, C26, O25, C17, C14